Computed bonds broken and formed (gas phase, 298.15 K, bond dissociation enthalpies in kcal/mol, from a machine-learned potential, ±0.4 kcal/mol)

CC(=O)CO[SiH3] + Br (hydrogen bromide) -> CC(=O)CO[SiH2]Br + [H][H] (hydrogen); broken Si-H in CC(=O)CO[SiH3] 92.2, Br-H in Br (hydrogen bromide) 87.2; formed Si-Br in CC(=O)CO[SiH2]Br 98.1, H-H in [H][H] (hydrogen) 104.1; ΔH 179.4 - 202.2 = -22.8 kcal/mol

CC(=O)OCO[SiH3] + [H][H] (hydrogen) -> CC=O (acetaldehyde) + OCO[SiH3]; broken C-O in CC(=O)OCO[SiH3] 96.9, H-H in [H][H] (hydrogen) 104.1; formed C-H in CC=O (acetaldehyde) 89.1, O-H in OCO[SiH3] 104.0; ΔH 201.0 - 193.1 = 7.9 kcal/mol

CCCO[SiH3] + CCl (chloromethane) -> C (methane) + CCCO[SiH2]Cl; broken H-Si in CCCO[SiH3] 92.7, C-Cl in CCl (chloromethane) 83.6; formed H-C in C (methane) 104.7, Si-Cl in CCCO[SiH2]Cl 115.7; ΔH 176.3 - 220.4 = -44.1 kcal/mol

CCO[SiH2]CCl + Cl (hydrogen chloride) -> CCCl (chloroethane) + O[SiH2]CCl; broken C-O in CCO[SiH2]CCl 96.7, Cl-H in Cl (hydrogen chloride) 103.0; formed C-Cl in CCCl (chloroethane) 84.7, O-H in O[SiH2]CCl 120.3; ΔH 199.7 - 205.0 = -5.3 kcal/mol